Computed conformers (gas phase, atoms numbered as in the SMILES, hydrogens last, ±0.1 kcal/mol):

CC(C)(C)COC(=N)CC1CC1:

conformer,shape,ΔE (kcal/mol)
1,C1-C2-C5-O6 179°; C2-C5-O6-C7 179°; C5-O6-C7-N8 0°; O6-C7-C9-C10 -173°; C7-C9-C10-C11 -152°,0.00
2,C1-C2-C5-O6 62°; C2-C5-O6-C7 177°; C5-O6-C7-N8 2°; O6-C7-C9-C10 61°; C7-C9-C10-C11 79°,0.87
3,C1-C2-C5-O6 59°; C2-C5-O6-C7 176°; C5-O6-C7-N8 2°; O6-C7-C9-C10 71°; C7-C9-C10-C11 -154°,0.91
4,C1-C2-C5-O6 -62°; C2-C5-O6-C7 107°; C5-O6-C7-N8 4°; O6-C7-C9-C10 65°; C7-C9-C10-C11 79°,1.49

NCC1(F)CCCCC1:

conformer,shape,ΔE (kcal/mol)
1,H10-N1-C2-C3 -65°; N1-C2-C3-F4 -57°; C2 on C3 equatorial; F4 on C3 axial,0.00
2,H10-N1-C2-C3 64°; N1-C2-C3-F4 -61°; C2 on C3 equatorial; F4 on C3 axial,0.11
3,H10-N1-C2-C3 180°; N1-C2-C3-F4 -62°; C2 on C3 axial; F4 on C3 equatorial,0.63
4,H10-N1-C2-C3 82°; N1-C2-C3-F4 -178°; C2 on C3 equatorial; F4 on C3 axial,0.81
5,H10-N1-C2-C3 83°; N1-C2-C3-F4 67°; C2 on C3 equatorial; F4 on C3 axial,2.37

C=C(CO/C=C/C(N)=O)C(C)(C)C:

conformer,shape,ΔE (kcal/mol)
1,C1-C2-C3-O4 13°; C2-C3-O4-C5 80°; C3-O4-C5-C6 -4°; C5-C6-C7-N8 179°; C6-C7-N8-H20 -172°,0.00
2,C1-C2-C3-O4 124°; C2-C3-O4-C5 179°; C3-O4-C5-C6 0°; C5-C6-C7-N8 179°; C6-C7-N8-H20 -12°,0.06
3,C1-C2-C3-O4 -134°; C2-C3-O4-C5 78°; C3-O4-C5-C6 -3°; C5-C6-C7-N8 180°; C6-C7-N8-H20 -179°,0.29
4,C1-C2-C3-O4 3°; C2-C3-O4-C5 -180°; C3-O4-C5-C6 0°; C5-C6-C7-N8 180°; C6-C7-N8-H20 177°,0.31
5,C1-C2-C3-O4 103°; C2-C3-O4-C5 -71°; C3-O4-C5-C6 173°; C5-C6-C7-N8 179°; C6-C7-N8-H20 -172°,0.82

C=C(CO/C=C\C(N)=O)C(C)(C)C:

conformer,shape,ΔE (kcal/mol)
1,C1-C2-C3-O4 12°; C2-C3-O4-C5 76°; C3-O4-C5-C6 -172°; C5-C6-C7-N8 3°; C6-C7-N8-H20 -175°,0.00
2,C1-C2-C3-O4 105°; C2-C3-O4-C5 -69°; C3-O4-C5-C6 172°; C5-C6-C7-N8 -1°; C6-C7-N8-H20 176°,0.26
3,C1-C2-C3-O4 -121°; C2-C3-O4-C5 -164°; C3-O4-C5-C6 -170°; C5-C6-C7-N8 0°; C6-C7-N8-H20 175°,0.74
4,C1-C2-C3-O4 94°; C2-C3-O4-C5 173°; C3-O4-C5-C6 -177°; C5-C6-C7-N8 0°; C6-C7-N8-H20 -176°,0.83
5,C1-C2-C3-O4 -18°; C2-C3-O4-C5 169°; C3-O4-C5-C6 166°; C5-C6-C7-N8 1°; C6-C7-N8-H20 -7°,0.99

CONC(=S)NCC#N:

conformer,shape,ΔE (kcal/mol)
1,C1-O2-N3-C4 -126°; O2-N3-C4-S5 -162°; N3-C4-N6-C7 179°; C4-N6-C7-C8 -178°,0.00
2,C1-O2-N3-C4 124°; O2-N3-C4-S5 163°; N3-C4-N6-C7 -175°; C4-N6-C7-C8 121°,0.38
3,C1-O2-N3-C4 124°; O2-N3-C4-S5 162°; N3-C4-N6-C7 177°; C4-N6-C7-C8 -87°,0.49
4,C1-O2-N3-C4 79°; O2-N3-C4-S5 -158°; N3-C4-N6-C7 -175°; C4-N6-C7-C8 96°,1.33
5,C1-O2-N3-C4 -81°; O2-N3-C4-S5 161°; N3-C4-N6-C7 -169°; C4-N6-C7-C8 88°,1.89

CS(=O)(=O)OCC=O:

conformer,shape,ΔE (kcal/mol)
1,C1-S2-O5-C6 115°; S2-O5-C6-C7 -82°; O5-C6-C7-O8 2°,0.00
2,C1-S2-O5-C6 178°; S2-O5-C6-C7 -88°; O5-C6-C7-O8 -175°,1.46
3,C1-S2-O5-C6 -179°; S2-O5-C6-C7 179°; O5-C6-C7-O8 180°,1.78
4,C1-S2-O5-C6 -179°; S2-O5-C6-C7 180°; O5-C6-C7-O8 0°,1.99